# Isomers, computed (isolated molecules, 298.15 K)

## C10H16FN5O3S (±1.3 kJ/mol)

isomer,enthalpy above the lowest of these (kJ/mol)
O=S(=O)(Nc1cncnc1NO)[C@H]1CC[C@H](NCF)C1,0.6
O=S(=O)(Nc1cncnc1NO)[C@H]1CC[C@@H](NCF)C1,0.0

## C7H11ClO2 (±0.8 kJ/mol)

isomer,enthalpy above the lowest of these (kJ/mol)
CC(=O)O[C@H]1CCC[C@H]1Cl,2.2
CC(=O)O[C@H]1CCC[C@@H]1Cl,0.0

## C5H10Cl2O2 (±1.7 kJ/mol)

isomer,enthalpy above the lowest of these (kJ/mol)
COC(CCl)(CCl)OC,74.6
O[C@H](CCl)[C@H](O)CCCl,0.0